# Reaction thermochemistry, calculated (gas phase, 298.15 K, from a machine-learned potential, ±2 kJ/mol)

{"reaction": "CC(=O)OOCCO + chlorine, ClCl → CC(=O)OOCC(O)Cl + hydrogen chloride, Cl", "type": "chlorination of a saturated carbon", "heat_of_reaction_kj_per_mol": -138.4, "delta_g_kj_per_mol": -134.1}
{"reaction": "CC(=O)OOCCl + chlorine, ClCl → O=C(CCl)OOCCl + hydrogen chloride, Cl", "type": "chlorination of a saturated carbon", "heat_of_reaction_kj_per_mol": -90.2, "delta_g_kj_per_mol": -86.4}
{"reaction": "CC(=O)OOCO + chlorine, ClCl → CC(=O)OOC(O)Cl + hydrogen chloride, Cl", "type": "chlorination of a saturated carbon", "heat_of_reaction_kj_per_mol": -129.3, "delta_g_kj_per_mol": -126.6}
{"reaction": "CC(=O)OOCOC(F)(F)F + methane, C → ethane, CC + O=COOCOC(F)(F)F", "type": "exchange of groups with methane", "heat_of_reaction_kj_per_mol": 43.6, "delta_g_kj_per_mol": 42.8}